Calculated positions (Å) and forces (meV/Å, ±9), distorted molecules. Atoms in the order of the SMILES, hydrogens last

# N#Cc1ccc(C[SiH2]CCO)cc1

Energy above the relaxed shape: 8511 meV

{"atoms": ["N", "C", "C", "C", "C", "C", "C", "Si", "C", "C", "O", "C", "C", "H", "H", "H", "H", "H", "H", "H", "H", "H", "H", "H", "H", "H"],
 "positions": [[-2.264, 1.158, 4.954], [-1.916, 0.658, 4.13], [-1.626, 0.144, 2.855], [-1.828, 0.609, 1.672], [-1.299, 0.281, 0.382], [-0.458, -0.959, 0.7], [0.147, -1.516, -0.844], [1.636, -0.791, -1.174], [1.517, 1.121, -1.387], [0.939, 1.581, -2.63], [-0.369, 1.045, -2.725], [-0.222, -1.678, 1.752], [-0.818, -1.072, 2.721], [-2.389, 1.711, 1.647], [-1.595, 0.662, -0.511], [0.118, -2.655, -0.74], [-0.726, -1.346, -1.675], [2.102, -1.442, -2.644], [2.588, -1.191, -0.178], [2.674, 1.462, -1.292], [1.171, 1.398, -0.575], [1.558, 1.287, -3.63], [0.868, 2.701, -2.627], [-0.754, 1.402, -3.573], [0.355, -2.445, 1.778], [-0.337, -1.56, 3.817]],
 "forces": [[-7641.0, 11252.0, 19389.0], [6813.0, -10491.0, -19034.0], [3971.0, -6254.0, 1831.0], [-3574.0, 8961.0, -6344.0], [2280.0, -5743.0, 8303.0], [-1089.0, 3493.0, -13203.0], [-7315.0, -2781.0, 2005.0], [3664.0, 1385.0, -4308.0], [7817.0, -4194.0, -5238.0], [308.0, 1403.0, -3266.0], [-1078.0, 548.0, -1717.0], [-2209.0, 3004.0, -1033.0], [-183.0, 461.0, 11871.0], [902.0, -2797.0, 116.0], [-263.0, 900.0, -2367.0], [517.0, 1392.0, -128.0], [2207.0, -16.0, 2065.0], [-301.0, 954.0, 1859.0], [671.0, -3.0, 651.0], [-2420.0, -649.0, -520.0], [-4007.0, 3335.0, 7334.0], [-1097.0, 496.0, 2479.0], [126.0, -720.0, -152.0], [526.0, -714.0, 1525.0], [3446.0, -4735.0, 370.0], [-2072.0, 1514.0, -2487.0]]}

# C[Si](C)(C)[C@H](O)C[N+](=O)[O-]

Energy above the relaxed shape: 1349 meV

{"atoms": ["C", "Si", "C", "C", "C", "O", "C", "N", "O", "O", "H", "H", "H", "H", "H", "H", "H", "H", "H", "H", "H", "H", "H"],
 "positions": [[0.904, 1.325, 1.538], [-0.113, -0.14, 0.935], [-1.894, 0.199, 1.181], [0.463, -1.612, 1.947], [0.262, -0.422, -0.895], [1.687, -0.815, -0.911], [-0.086, 0.705, -1.694], [0.035, 0.388, -3.145], [-0.444, 1.225, -4.024], [0.464, -0.717, -3.565], [2.026, 1.146, 1.299], [0.753, 1.554, 2.574], [0.684, 2.264, 0.955], [-2.49, -0.621, 0.717], [-2.206, 1.183, 0.706], [-2.136, 0.311, 2.275], [0.239, -1.525, 2.989], [1.439, -1.94, 1.829], [-0.228, -2.57, 1.593], [-0.319, -1.383, -1.207], [1.831, -1.088, -1.819], [0.442, 1.553, -1.532], [-1.201, 0.947, -1.591]],
 "forces": [[1549.0, 596.0, -2231.0], [1474.0, 178.0, 1144.0], [-1391.0, 778.0, 32.0], [-3890.0, -2131.0, -1579.0], [725.0, -4142.0, 1746.0], [-1176.0, 855.0, -206.0], [-3638.0, -946.0, -1996.0], [-1222.0, 313.0, -5471.0], [1406.0, -1719.0, 3337.0], [-236.0, 1661.0, 1775.0], [-1772.0, 104.0, 702.0], [70.0, 2.0, 613.0], [-26.0, -763.0, 563.0], [128.0, 620.0, 523.0], [336.0, -1160.0, 435.0], [147.0, -335.0, -1058.0], [-142.0, 302.0, 702.0], [1909.0, -311.0, -394.0], [1614.0, 2188.0, 797.0], [631.0, 1730.0, 339.0], [205.0, -155.0, -184.0], [1784.0, 2593.0, 483.0], [1514.0, -257.0, -68.0]]}

# OCC[C@H]1CC[C@@H](C2CCC2)C1

Energy above the relaxed shape: 567 meV

{"atoms": ["O", "C", "C", "C", "C", "C", "C", "C", "C", "C", "C", "C", "H", "H", "H", "H", "H", "H", "H", "H", "H", "H", "H", "H", "H", "H", "H", "H", "H", "H", "H", "H"],
 "positions": [[-1.318, -4.051, -1.647], [-0.595, -3.982, -0.434], [0.36, -2.766, -0.571], [-0.353, -1.429, -0.757], [-1.258, -1.024, 0.43], [-1.533, 0.425, 0.14], [-0.239, 1.033, -0.391], [0.52, 1.869, 0.625], [-0.006, 3.241, 1.02], [1.448, 3.725, 1.058], [1.833, 2.575, 0.17], [0.616, -0.289, -0.797], [-1.905, -4.822, -1.599], [0.017, -4.892, -0.304], [-1.253, -3.784, 0.431], [0.995, -2.727, 0.328], [1.032, -2.931, -1.374], [-0.949, -1.465, -1.661], [-0.764, -1.154, 1.394], [-2.176, -1.658, 0.49], [-2.331, 0.545, -0.602], [-1.837, 0.97, 1.052], [-0.414, 1.628, -1.289], [0.719, 1.28, 1.494], [-0.538, 3.696, 0.183], [-0.641, 3.295, 1.934], [1.618, 4.755, 0.749], [1.829, 3.635, 2.117], [1.828, 2.841, -0.8], [2.762, 2.091, 0.409], [1.413, -0.387, -0.124], [1.067, -0.137, -1.83]],
 "forces": [[-693.0, -622.0, -50.0], [1037.0, 1009.0, 4.0], [-863.0, -429.0, 1082.0], [76.0, -804.0, 1261.0], [-827.0, -1262.0, -550.0], [-739.0, 1174.0, 738.0], [1242.0, -1347.0, -392.0], [75.0, -208.0, -1369.0], [-946.0, 264.0, 599.0], [-177.0, 1185.0, 2163.0], [77.0, -1369.0, 3093.0], [-831.0, 2496.0, -2594.0], [308.0, 477.0, -99.0], [-379.0, 276.0, 233.0], [178.0, -434.0, -288.0], [-262.0, 63.0, -49.0], [568.0, -277.0, -982.0], [-168.0, 51.0, -149.0], [359.0, 39.0, -65.0], [522.0, 583.0, -118.0], [70.0, -157.0, 180.0], [-151.0, -181.0, -374.0], [-34.0, 68.0, 56.0], [159.0, -445.0, 712.0], [-84.0, -3.0, 35.0], [489.0, 136.0, -622.0], [178.0, -55.0, -173.0], [-144.0, -57.0, -1148.0], [-187.0, 768.0, -3439.0], [420.0, -320.0, -8.0], [1141.0, -366.0, 1130.0], [-414.0, -251.0, 1185.0]]}

# C#C/C=C\N[C@H](C=C)c1ccccc1

Energy above the relaxed shape: 1171 meV

{"atoms": ["C", "C", "C", "C", "N", "C", "C", "C", "C", "C", "C", "C", "C", "C", "H", "H", "H", "H", "H", "H", "H", "H", "H", "H", "H", "H", "H"],
 "positions": [[-2.301, -3.431, 1.352], [-2.552, -2.646, 0.466], [-2.775, -1.703, -0.572], [-1.742, -1.112, -1.207], [-0.419, -1.405, -0.991], [0.576, -0.36, -1.179], [1.935, -1.007, -1.104], [2.91, -0.665, -0.266], [0.421, 0.823, -0.242], [-0.17, 0.69, 1.011], [-0.271, 1.787, 1.862], [0.216, 3.027, 1.466], [0.804, 3.169, 0.213], [0.902, 2.071, -0.634], [-2.05, -4.344, 2.356], [-3.787, -1.461, -0.858], [-1.926, -0.369, -1.972], [-0.252, -2.011, -0.2], [0.443, 0.012, -2.201], [2.076, -1.828, -1.798], [3.852, -1.193, -0.273], [2.795, 0.147, 0.439], [-0.569, -0.265, 1.324], [-0.736, 1.671, 2.83], [0.133, 3.879, 2.125], [1.179, 4.131, -0.106], [1.361, 2.181, -1.609]],
 "forces": [[1062.0, -3764.0, 4151.0], [-56.0, 108.0, -131.0], [-40.0, 9.0, -14.0], [25.0, 9.0, -9.0], [11.0, 15.0, -23.0], [-29.0, 18.0, 11.0], [-17.0, -20.0, -31.0], [26.0, 23.0, 31.0], [1.0, -21.0, -5.0], [6.0, 3.0, 7.0], [1.0, -7.0, -13.0], [12.0, -5.0, -6.0], [2.0, -16.0, -25.0], [0.0, 17.0, 14.0], [-1007.0, 3648.0, -4013.0], [21.0, -10.0, 11.0], [-2.0, 0.0, 2.0], [0.0, -12.0, 22.0], [2.0, -6.0, -2.0], [-1.0, 3.0, 5.0], [1.0, -6.0, -1.0], [-1.0, -6.0, -5.0], [-7.0, -8.0, -1.0], [-4.0, 5.0, 7.0], [-5.0, 16.0, 17.0], [-2.0, 0.0, 8.0], [4.0, 7.0, -7.0]]}